# Isomers (computed, isolated molecules, 298.15 K)

## C12H16O2S (±1 kJ/mol)

| isomer | enthalpy above the lowest of these (kJ/mol) |
| --- | --- |
| CS(=O)(=O)C/C=C\CCc1ccccc1 | 4.0 |
| CS(=O)(=O)C/C=C/CCc1ccccc1 | 0.0 |

## C10H9F4N3O3S (±1.3 kJ/mol)

| isomer | enthalpy above the lowest of these (kJ/mol) |
| --- | --- |
| COC(=O)c1nc(O[C@H]2C[C@](F)(C(F)(F)F)C2)nnc1S | 0.0 |
| COC(=O)c1nc(O[C@H]2C[C@@](F)(C(F)(F)F)C2)nnc1S | 4.2 |

## C19H35N3O2 (±4 kJ/mol)

| isomer | enthalpy above the lowest of these (kJ/mol) |
| --- | --- |
| CO[C@@]1(CN)C[C@H](C)[C@H](NC(=O)N[C@@H]2C[C@@H]3CCCC[C@]3(C)C2)C1 | 0.0 |
| COC(=O)[C@@H]1CC[C@@H](N(C)C)CN1CN[C@]12CCCC[C@@H]1CCC2 | 114.2 |
| CN([C@@H]1CCCC[C@H]1C=O)[C@H]1CC[C@@H](N[C@H]2CCCCOCC2)N1 | 206.8 |
| C=C(N[C@@H]1CCC[C@@H]2CCCCC[C@@H]2N1)N(O)C1(O)CCCCC1 | 247.3 |
| C=C[C@@H]1CCC[C@@]2(C(C)(C)C)OC[C@@H](O[C@@]3(NN)C[C@@H]3CN)[C@H]2C1 | 359.1 |